## Proton affinities of N#Cc1ccc(CN(C=O)CBr)cc1, computed (isolated molecules, 298.15 K, machine-learned potential, ±2 kJ/mol)

ion formed	atom	proton affinity (kJ/mol)
N#Cc1ccc(CN(C=[OH+])CBr)cc1	O	840
[NH+]#Cc1ccc(CN(C=O)CBr)cc1	N	818